Enthalpies of homolysis of CP(C)n1nc(OC(F)(F)F)nc1N, computed (gas phase, 298.15 K, from a machine-learned potential, ±0.6 kcal/mol)

| bond | radicals formed | enthalpy of homolysis (kcal/mol) |
| --- | --- | --- |
| C-P | [CH3] + C[P]n1nc(OC(F)(F)F)nc1N | 75.2 |
| N-P | C[P]C + NC1=NC(OC(F)(F)F)=N[N]1 | 72.0 |
| C-O | CP(C)n1n[c]nc1N + [O]C(F)(F)F | 115.8 |
| C-O | CP(C)n1nc([O])nc1N + F[C](F)F | 76.8 |
| C-F | CP(C)n1nc(O[C](F)F)nc1N + [F] | 127.1 |
| C-N | CP(C)n1[c]nc(OC(F)(F)F)n1 + [NH2] | 116.2 |
| C-H | [CH2]P(C)n1nc(OC(F)(F)F)nc1N + [H] | 100.3 |
| N-H | CP(C)n1nc(OC(F)(F)F)nc1[NH] + [H] | 93.6 |